Bonds broken and formed (computed, isolated molecules, 298.15 K, bond dissociation enthalpies in kJ/mol, ±3 kJ/mol)

CC(=O)Oc1cc(C(C)(C)C)no1 + ClCl -> CC(=O)Oc1onc(C(C)(C)C)c1Cl + Cl: ΔH -97.8 kJ/mol
  broken: C-H in CC(=O)Oc1cc(C(C)(C)C)no1 508.0, Cl-Cl in ClCl 242.0
  formed: C-Cl in CC(=O)Oc1onc(C(C)(C)C)c1Cl 416.7, H-Cl in Cl 431.1

C[Si](C)(C)C1(CCCc2cccnc2)CCCCOC1 + ClCl -> Cl + C[Si](C)(C)C1(CCCc2ccc(Cl)nc2)CCCCOC1: ΔH -129.4 kJ/mol
  broken: H-C in C[Si](C)(C)C1(CCCc2cccnc2)CCCCOC1 446.7, Cl-Cl in ClCl 242.0
  formed: H-Cl in Cl 431.1, C-Cl in C[Si](C)(C)C1(CCCc2ccc(Cl)nc2)CCCCOC1 387.0